# Proton affinities, calculated (gas phase, 298.15 K, ±0.4 kcal/mol)

## C=NCS(C)=O

| ion formed | atom | proton affinity (kcal/mol) |
| --- | --- | --- |
| C=[NH+]CS(C)=O | N | 213.5 |
| C=NCS(C)=[OH+] | O | 211.3 |

## C=CC(=N)CC(=C)C

| ion formed | atom | proton affinity (kcal/mol) |
| --- | --- | --- |
| C=CC(=[NH2+])CC(=C)C | N | 229.1 |

## C=CCCS(C)=O

| ion formed | atom | proton affinity (kcal/mol) |
| --- | --- | --- |
| C=CCCS(C)=[OH+] | O | 216.6 |

## COCC=CCN

| ion formed | atom | proton affinity (kcal/mol) |
| --- | --- | --- |
| COCC=CC[NH3+] | N | 230.2 |

## N#CC(N)CCC(=O)O

| ion formed | atom | proton affinity (kcal/mol) |
| --- | --- | --- |
| N#CC([NH3+])CCC(=O)O | N | 214.9 |
| [NH+]#CC(N)CCC(=O)O | N | 192.1 |

## C=CC(N)C(=O)OCN

| ion formed | atom | proton affinity (kcal/mol) |
| --- | --- | --- |
| C=CC([NH3+])C(=O)OCN | N | 221.3 |
| C=CC(N)C(=O)OC[NH3+] | N | 212.0 |

## COC(=N)CCF

| ion formed | atom | proton affinity (kcal/mol) |
| --- | --- | --- |
| COC(=[NH2+])CCF | N | 224.1 |
| C[OH+]C(=N)CCF | O | 187.1 |

## O=CCOCS

| ion formed | atom | proton affinity (kcal/mol) |
| --- | --- | --- |
| [OH+]=CCOCS | O | 192.2 |
| O=CC[OH+]CS | O | 191.1 |
| O=CCOC[SH2+] | S | 185.1 |